Computed electron affinities of radicals (gas phase, 298.15 K, machine-learned potential, ±2 kJ/mol)

| radical | anion | electron affinity (kJ/mol) |
| --- | --- | --- |
| CC(C)C1CN(C[NH])CCO1 | CC(C)C1CN(C[NH-])CCO1 | 118 |